**Computed enthalpies of isomers (gas phase, 298.15 K)**

C9H14O2 (±2 kJ/mol)

{"isomer": "CC[C@@H]1C=CCC[C@H]1C(=O)O", "enthalpy_above_the_lowest_of_these_kj_per_mol": 0.0}
{"isomer": "CC[C@@H]1CCC=C[C@H]1C(=O)O", "enthalpy_above_the_lowest_of_these_kj_per_mol": 1.9}
{"isomer": "CC(=O)O[C@@H]1C=CCC[C@H]1C", "enthalpy_above_the_lowest_of_these_kj_per_mol": 21.2}
{"isomer": "COC(=O)[C@@H]1CCC=C[C@H]1C", "enthalpy_above_the_lowest_of_these_kj_per_mol": 38.9}
{"isomer": "CC(=O)C[C@@H]1C=CCC[C@@H]1O", "enthalpy_above_the_lowest_of_these_kj_per_mol": 65.1}
{"isomer": "CC(=O)[C@@H]1CCC=C[C@H]1CO", "enthalpy_above_the_lowest_of_these_kj_per_mol": 75.0}
{"isomer": "COC[C@@H]1C=CCC[C@H]1C=O", "enthalpy_above_the_lowest_of_these_kj_per_mol": 150.6}
{"isomer": "OC[C@@H]1CCC=C[C@@H]1[C@H]1CO1", "enthalpy_above_the_lowest_of_these_kj_per_mol": 195.1}

C5H12 (±1 kJ/mol)

{"isomer": "CC(C)(C)C (neopentane)", "enthalpy_above_the_lowest_of_these_kj_per_mol": 0.0}
{"isomer": "CCC(C)C", "enthalpy_above_the_lowest_of_these_kj_per_mol": 14.3}
{"isomer": "CCCCC (pentane)", "enthalpy_above_the_lowest_of_these_kj_per_mol": 19.5}

C7H10F3NO3 (±1 kJ/mol)

{"isomer": "NC(=O)[C@@]1(F)CCOO[C@@H](C(F)F)C1", "enthalpy_above_the_lowest_of_these_kj_per_mol": 0.0}
{"isomer": "NC(=O)[C@@]1(F)CCOO[C@H](C(F)F)C1", "enthalpy_above_the_lowest_of_these_kj_per_mol": 5.6}

C9H7F3O (±1 kJ/mol)

{"isomer": "C#C[C@H]1C=C[C@H](OC(F)(F)F)C=C1", "enthalpy_above_the_lowest_of_these_kj_per_mol": 0.0}
{"isomer": "C#C[C@H]1C=C[C@@H](OC(F)(F)F)C=C1", "enthalpy_above_the_lowest_of_these_kj_per_mol": 0.7}